Reaction energies, calculated (isolated molecules, 298.15 K, ±0.8 kcal/mol)

reaction,type,reaction enthalpy (kcal/mol)
NC(=O)c1cccc(C(=O)CF)c1 + O = NC(=O)c1cccc(C(O)(O)CF)c1,hydration of the carbonyl group,-7.6
NC(=O)c1cccc(C(=O)CF)c1 + ClCl = NC(=O)c1cc(C(=O)CF)ccc1Cl + Cl,chlorination of the aromatic ring,-26.4
NC(=O)c1cccc(C(=O)CF)c1 + C = Cc1cccc(C(=O)CF)c1 + NC=O,exchange of groups with methane,8.0
NC(=O)c1cccc(C(=O)CF)c1 + C#N = N#CC(O)(CF)c1cccc(C(N)=O)c1,addition of hydrogen cyanide to the carbonyl group,-11.3
NC(=O)c1cccc(C(=O)CO)c1 + CN = CN=C(CO)c1cccc(C(N)=O)c1 + O,imine formation with methylamine,0.0
NC(=O)c1cccc(C(=O)CO)c1 + CO = COC(O)(CO)c1cccc(C(N)=O)c1,addition of methanol to the carbonyl group,-9.7
NC(=O)c1cccc(C(=O)CO)c1 + C#N = N#CC(O)(CO)c1cccc(C(N)=O)c1,addition of hydrogen cyanide to the carbonyl group,-8.6
NC(=O)c1cccc(C(=O)CO)c1 = NC(=O)c1cccc(C(=O)C=O)c1 + [H][H],loss of hydrogen from the alcohol,25.0
NC(=O)c1cccc(C(=O)CS)c1 + C = CCS + NC(=O)c1cccc(C=O)c1,exchange of groups with methane,7.1
NC(=O)c1cccc(C(=O)CS)c1 + O = N + O=C(O)c1cccc(C(=O)CS)c1,hydrolysis of the C(=O)-N bond,0.3
NC(=O)c1cccc(C(=O)CS)c1 + C#N = N#CC(O)(CS)c1cccc(C(N)=O)c1,addition of hydrogen cyanide to the carbonyl group,-10.5
NC(=O)c1cccc(C(=O)CS)c1 + CO = COC(O)(CS)c1cccc(C(N)=O)c1,addition of methanol to the carbonyl group,-11.8
NCC(=O)c1cccc(-c2ccccc2)c1 + ClCl = NC(Cl)C(=O)c1cccc(-c2ccccc2)c1 + Cl,chlorination of a saturated carbon,-32.6
NCC(=O)c1cccc(-c2ccccc2)c1 + ClCl = NCC(=O)c1cccc(-c2cccc(Cl)c2)c1 + Cl,chlorination of the aromatic ring,-29.4
NCC(=O)c1cccc(-c2ccccc2)c1 + CN = CN=C(CN)c1cccc(-c2ccccc2)c1 + O,imine formation with methylamine,0.7
NCC(=O)c1cccc(-c2ccccc2)c1 + [H][H] = NCC(O)c1cccc(-c2ccccc2)c1,hydrogenation of the C=O bond,-14.6
NCC(=O)c1cccc(C(N)=O)c1 + C = CCN + NC(=O)c1cccc(C=O)c1,exchange of groups with methane,8.9
NCC(=O)c1cccc(C(N)=O)c1 + ClCl = NCC(=O)c1cc(Cl)cc(C(N)=O)c1 + Cl,chlorination of the aromatic ring,-28.4
NCC(=O)c1cccc(C(N)=O)c1 + O[N+](=O)[O-] = NCC(=O)c1ccc([N+](=O)[O-])c(C(N)=O)c1 + O,nitration of the aromatic ring with nitric acid,-23.0
NCC(=O)c1cccc(C(N)=O)c1 + O[N+](=O)[O-] = NCC(=O)c1cc(C(N)=O)ccc1[N+](=O)[O-] + O,nitration of the aromatic ring with nitric acid,-24.0
NCC(=O)c1cccc(C2CC2)c1 + O[N+](=O)[O-] = NCC(=O)c1ccc([N+](=O)[O-])c(C2CC2)c1 + O,nitration of the aromatic ring with nitric acid,-26.3
NCC(=O)c1cccc(C2CC2)c1 + ClCl = NCC(=O)c1cc(Cl)cc(C2CC2)c1 + Cl,chlorination of the aromatic ring,-29.0
NCC(=O)c1cccc(C2CC2)c1 + C = CC(=O)c1cccc(C2CC2)c1 + CN,exchange of groups with methane,4.5
NCC(=O)c1cccc(C2CC2)c1 + O = NCC(O)(O)c1cccc(C2CC2)c1,hydration of the carbonyl group,-5.6
NCC(=O)c1cccc(C=O)c1 + O[N+](=O)[O-] = NCC(=O)c1cc(C=O)cc([N+](=O)[O-])c1 + O,nitration of the aromatic ring with nitric acid,-27.8
NCC(=O)c1cccc(C=O)c1 + CO = COC(O)(CN)c1cccc(C=O)c1,addition of methanol to the carbonyl group,-8.7
NCC(=O)c1cccc(C=O)c1 + ClCl = NC(Cl)C(=O)c1cccc(C=O)c1 + Cl,chlorination of a saturated carbon,-32.3
NCC(=O)c1cccc(C=O)c1 + [H][H] = NCC(O)c1cccc(C=O)c1,hydrogenation of the C=O bond,-15.1
NCC(=O)c1cccc(CN)c1 + CO = COC(O)(CN)c1cccc(CN)c1,addition of methanol to the carbonyl group,-11.0
NCC(=O)c1cccc(CN)c1 + C = CCN + NCc1cccc(C=O)c1,exchange of groups with methane,8.8
NCC(=O)c1cccc(CN)c1 + ClCl = NCC(=O)c1cccc(C(N)Cl)c1 + Cl,chlorination of a saturated carbon,-33.6
NCC(=O)c1cccc(CN)c1 + ClCl = NCc1cccc(C(=O)C(N)Cl)c1 + Cl,chlorination of a saturated carbon,-32.6